# Conformers (calculated, gas phase, atoms numbered as in the SMILES, hydrogens last, from a machine-learned potential, ±0.1 kcal/mol)

## FC(F)N1CCCC[C@H](CNc2ccns2)C1

conformer	shape	ΔE (kcal/mol)
1	F1-C2-N4-C5 -59°; C8-C9-C10-N11 174°; C9-C10-N11-C12 -85°; C10-N11-C12-C13 13°	0.00
2	F1-C2-N4-C5 60°; C8-C9-C10-N11 166°; C9-C10-N11-C12 175°; C10-N11-C12-C13 -16°	0.20
3	F1-C2-N4-C5 -166°; C8-C9-C10-N11 59°; C9-C10-N11-C12 176°; C10-N11-C12-C13 -15°	0.25
4	F1-C2-N4-C5 56°; C8-C9-C10-N11 179°; C9-C10-N11-C12 -84°; C10-N11-C12-C13 -168°	0.34
5	F1-C2-N4-C5 -170°; C8-C9-C10-N11 -179°; C9-C10-N11-C12 -83°; C10-N11-C12-C13 11°	0.36

## FC(F)N1CCCCCC1

conformer	shape	ΔE (kcal/mol)
1	F1-C2-N4-C5 -60°	0.00
2	F1-C2-N4-C5 -167°	1.31
3	F1-C2-N4-C5 68°	1.34
4	F1-C2-N4-C5 -58°	3.15
5	F1-C2-N4-C5 63°	3.70

## FC(F)N[C@H](Cl)n1cncn1

conformer	shape	ΔE (kcal/mol)
1	F1-C2-N4-C5 -60°; C2-N4-C5-Cl6 -57°; N4-C5-N7-C8 -143°	0.00
2	F1-C2-N4-C5 62°; C2-N4-C5-Cl6 -77°; N4-C5-N7-C8 -143°	0.71
3	F1-C2-N4-C5 -53°; C2-N4-C5-Cl6 -148°; N4-C5-N7-C8 -146°	0.87
4	F1-C2-N4-C5 62°; C2-N4-C5-Cl6 -177°; N4-C5-N7-C8 -145°	2.31
5	F1-C2-N4-C5 -179°; C2-N4-C5-Cl6 -75°; N4-C5-N7-C8 139°	2.53

16
FC(F)N[C@H](Cl)n1cncn1 conformer 1, 0.00 kcal/mol
F 0.652 0.212 3.111
C -0.514 -0.206 2.571
F -0.890 -1.344 3.178
N -0.289 -0.505 1.200
C 0.160 0.566 0.400
Cl -0.967 2.021 0.418
N 0.307 0.121 -0.944
C 1.245 0.448 -1.855
N 0.970 -0.112 -3.011
C -0.187 -0.780 -2.749
N -0.634 -0.667 -1.514
H -1.263 0.560 2.771
H -1.072 -0.986 0.773
H 1.103 0.960 0.760
H 2.088 1.077 -1.626
H -0.709 -1.366 -3.484

16
FC(F)N[C@H](Cl)n1cncn1 conformer 2, 0.71 kcal/mol
F -1.069 -1.476 -2.820
C -1.423 -1.616 -1.513
F -2.589 -0.941 -1.382
N -0.488 -1.097 -0.604
C -0.188 0.283 -0.632
Cl 0.907 0.785 -1.994
N 0.435 0.656 0.600
C 0.301 1.790 1.313
N 1.136 1.791 2.328
C 1.788 0.605 2.175
N 1.405 -0.117 1.139
H -1.587 -2.672 -1.321
H 0.315 -1.682 -0.429
H -1.095 0.863 -0.762
H -0.405 2.561 1.056
H 2.557 0.265 2.845

16
FC(F)N[C@H](Cl)n1cncn1 conformer 3, 0.87 kcal/mol
F 1.455 -1.087 -1.349
C 1.111 0.042 -2.042
F 0.356 -0.395 -3.074
N 0.374 0.963 -1.278
C -0.781 0.447 -0.626
Cl -2.034 1.722 -0.509
N -0.493 -0.047 0.696
C -1.030 -1.086 1.362
N -0.541 -1.148 2.582
C 0.307 -0.085 2.613
N 0.369 0.617 1.497
H 2.022 0.498 -2.419
H 0.951 1.497 -0.641
H -1.212 -0.360 -1.208
H -1.750 -1.754 0.921
H 0.896 0.174 3.474

16
FC(F)N[C@H](Cl)n1cncn1 conformer 4, 2.31 kcal/mol
F -0.256 -0.775 -2.624
C 0.298 -1.389 -1.553
F 0.894 -2.520 -1.963
N 1.308 -0.533 -1.023
C 0.817 0.724 -0.562
Cl 2.198 1.705 -0.017
N -0.150 0.609 0.509
C -1.238 1.363 0.763
N -1.806 0.982 1.887
C -0.994 -0.031 2.297
N 0.025 -0.294 1.502
H -0.511 -1.656 -0.871
H 1.806 -1.009 -0.279
H 0.338 1.261 -1.374
H -1.566 2.154 0.111
H -1.163 -0.592 3.199

## FC(F)N[C@H]1CCC[C@@H](Cl)CC1

conformer	shape	ΔE (kcal/mol)
1	F1-C2-N4-C5 -57°; C2-N4-C5-C6 137°	0.00
2	F1-C2-N4-C5 -176°; C2-N4-C5-C6 176°	0.57
3	F1-C2-N4-C5 -179°; C2-N4-C5-C6 164°	0.66
4	F1-C2-N4-C5 167°; C2-N4-C5-C6 67°	1.33
5	F1-C2-N4-C5 75°; C2-N4-C5-C6 156°	1.49

## FC(F)NCc1nnco1

conformer	shape	ΔE (kcal/mol)
1	F1-C2-N4-C5 -171°; C2-N4-C5-C6 -63°; N4-C5-C6-N7 123°	0.00
2	F1-C2-N4-C5 66°; C2-N4-C5-C6 -164°; N4-C5-C6-N7 -102°	0.08
3	F1-C2-N4-C5 61°; C2-N4-C5-C6 71°; N4-C5-C6-N7 -134°	0.46
4	F1-C2-N4-C5 -67°; C2-N4-C5-C6 -79°; N4-C5-C6-N7 101°	0.48
5	F1-C2-N4-C5 -64°; C2-N4-C5-C6 -70°; N4-C5-C6-N7 -4°	0.81

15
FC(F)NCc1nnco1 conformer 1, 0.00 kcal/mol
F -0.259 -1.479 2.914
C 0.163 -0.662 1.930
F -0.825 0.282 1.789
N 0.376 -1.416 0.766
C 1.022 -0.712 -0.329
C 0.257 0.440 -0.887
N 0.634 1.666 -0.993
N -0.447 2.355 -1.566
C -1.363 1.472 -1.739
O -1.002 0.228 -1.343
H 1.067 -0.139 2.238
H -0.476 -1.882 0.485
H 1.215 -1.435 -1.119
H 1.983 -0.325 0.006
H -2.346 1.607 -2.151

15
FC(F)NCc1nnco1 conformer 2, 0.08 kcal/mol
F -0.716 -2.143 -1.870
C -0.763 -0.837 -2.218
F 0.269 -0.669 -3.109
N -0.642 -0.036 -1.075
C 0.651 -0.112 -0.398
C 0.527 0.448 0.970
N 0.905 1.609 1.381
N 0.536 1.682 2.732
C -0.027 0.557 2.994
O -0.076 -0.286 1.938
H -1.691 -0.633 -2.745
H -0.906 0.917 -1.276
H 0.938 -1.159 -0.335
H 1.438 0.436 -0.914
H -0.444 0.225 3.926

15
FC(F)NCc1nnco1 conformer 3, 0.46 kcal/mol
F 0.131 -2.160 1.884
C 0.082 -0.813 1.952
F -1.179 -0.476 1.523
N 1.105 -0.263 1.167
C 1.076 -0.571 -0.255
C -0.020 0.086 -1.024
N -0.811 -0.435 -1.893
N -1.636 0.609 -2.343
C -1.258 1.650 -1.695
O -0.232 1.416 -0.840
H 0.171 -0.494 2.987
H 1.214 0.722 1.353
H 2.035 -0.275 -0.677
H 0.973 -1.644 -0.389
H -1.650 2.648 -1.753

15
FC(F)NCc1nnco1 conformer 4, 0.48 kcal/mol
F 1.792 1.547 -1.770
C 1.359 1.477 -0.468
F 2.150 2.319 0.226
N 1.482 0.184 0.071
C 0.593 -0.801 -0.542
C -0.781 -0.663 0.008
N -1.792 -0.077 -0.534
N -2.840 -0.170 0.394
C -2.350 -0.803 1.399
O -1.053 -1.154 1.242
H 0.329 1.827 -0.451
H 2.449 -0.110 0.036
H 0.972 -1.790 -0.299
H 0.531 -0.709 -1.627
H -2.842 -1.077 2.314

## FC(F)NCn1cnnn1

conformer	shape	ΔE (kcal/mol)
1	F1-C2-N4-C5 62°; C2-N4-C5-N6 80°; N4-C5-N6-C7 -99°	0.00
2	F1-C2-N4-C5 -58°; C2-N4-C5-N6 -114°; N4-C5-N6-C7 79°	1.38
3	F1-C2-N4-C5 -64°; C2-N4-C5-N6 148°; N4-C5-N6-C7 -86°	1.56
4	F1-C2-N4-C5 162°; C2-N4-C5-N6 60°; N4-C5-N6-C7 80°	1.80
5	F1-C2-N4-C5 177°; C2-N4-C5-N6 -81°; N4-C5-N6-C7 -76°	2.02

15
FC(F)NCn1cnnn1 conformer 1, 0.00 kcal/mol
F -1.137 -2.097 1.409
C -1.294 -1.574 0.171
F -0.150 -1.922 -0.502
N -1.487 -0.190 0.269
C -0.422 0.596 0.828
N 0.663 0.894 -0.097
C 1.867 0.336 -0.282
N 2.463 0.928 -1.290
N 1.582 1.865 -1.733
N 0.503 1.852 -1.027
H -2.132 -2.053 -0.327
H -1.892 0.212 -0.562
H -0.820 1.551 1.152
H -0.002 0.072 1.682
H 2.259 -0.471 0.309

15
FC(F)NCn1cnnn1 conformer 2, 1.38 kcal/mol
F -1.125 -1.175 2.500
C -1.046 -1.490 1.167
F -2.034 -0.765 0.585
N 0.178 -1.151 0.591
C 0.584 0.229 0.658
N 0.627 0.845 -0.654
C -0.352 1.332 -1.431
N 0.160 1.706 -2.579
N 1.489 1.426 -2.493
N 1.777 0.906 -1.349
H -1.256 -2.550 1.063
H 0.904 -1.828 0.738
H -0.107 0.798 1.274
H 1.585 0.327 1.066
H -1.383 1.390 -1.136

15
FC(F)NCn1cnnn1 conformer 3, 1.56 kcal/mol
F -1.606 2.108 -0.277
C -0.300 2.297 0.022
F -0.296 2.743 1.320
N 0.402 1.099 -0.150
C 0.030 0.012 0.729
N 0.202 -1.256 0.058
C -0.618 -1.953 -0.741
N 0.027 -2.993 -1.213
N 1.281 -2.910 -0.691
N 1.397 -1.874 0.066
H 0.110 3.085 -0.603
H 1.398 1.243 -0.208
H 0.629 -0.034 1.636
H -1.017 0.119 0.996
H -1.638 -1.685 -0.943

15
FC(F)NCn1cnnn1 conformer 4, 1.80 kcal/mol
F 0.203 0.717 -3.153
C 0.081 0.760 -1.811
F -1.256 0.640 -1.559
N 0.829 -0.289 -1.245
C 1.139 -0.184 0.150
N -0.007 -0.114 1.051
C -0.822 -1.062 1.535
N -1.776 -0.495 2.234
N -1.532 0.841 2.160
N -0.482 1.080 1.453
H 0.407 1.727 -1.436
H 0.462 -1.189 -1.522
H 1.742 -1.040 0.438
H 1.704 0.726 0.331
H -0.693 -2.117 1.375